## Geometry, calculated (gas phase, Å, at the energy minimum)

23
C9H10F3N
H 2.7876 1.9313 0.2620
C -0.2696 2.2767 -1.1048
C 1.7722 1.7121 -0.0307
H 0.0232 -2.1320 -1.4651
F 3.2545 -0.0718 1.2995
H -2.7110 -1.7529 1.0527
H -0.8883 2.9577 -1.6751
H 1.4370 3.5823 -1.0444
C -2.2169 -0.8073 0.8321
H -1.5099 -1.3199 -1.8131
H -1.4930 -2.8184 -0.8725
H -2.1352 -0.2397 1.7588
F 2.1014 -1.6769 0.4562
H -0.2601 -1.6478 0.9418
C -0.9598 -1.8876 -1.0635
H -2.8351 -0.2420 0.1381
C 2.0055 -0.5012 1.0926
C -0.8424 -1.0738 0.2254
C 1.1942 0.4969 0.3151
F 1.4790 -0.7523 2.2995
N -0.8330 1.1145 -0.7781
C 1.0260 2.6274 -0.7547
C -0.1265 0.2247 -0.0719
SMILES: CC(C)c1ncccc1C(F)(F)F

22
C9H11NO
H 2.0437 1.5668 -0.9027
C -0.8030 0.4063 1.1050
C -1.7569 1.5178 0.8730
C 0.8760 -1.6700 1.5862
C 0.0859 -0.0739 0.1320
C -0.3594 -0.5342 -2.2680
H -1.4989 0.1801 3.1119
H 2.2654 -0.0627 -1.5426
H 1.5555 -2.4997 1.7361
C 0.1957 0.4826 -1.2709
H -0.3932 1.3949 -1.3461
C 1.6456 0.8295 -1.5995
N 0.9065 -1.1058 0.3828
H -0.2791 -0.1502 -3.2845
C -0.8140 -0.1975 2.3657
C 0.0382 -1.2522 2.6175
H 1.7111 1.2395 -2.6070
H -1.7815 1.9597 -0.1322
H 0.2079 -1.4617 -2.2007
H 0.0607 -1.7477 3.5766
H -1.4070 -0.7583 -2.0668
O -2.4994 1.9369 1.7342
SMILES: CC(C)c1ncccc1C=O

24
C9H13NO
H -1.2867 -0.7406 2.3877
H -1.7072 -0.3922 -1.7191
N 1.2031 -0.3719 1.1415
H 3.3603 -2.0152 -0.8498
H 0.0240 1.4679 2.5325
C -0.9510 0.6621 0.7820
H -1.5090 1.0629 -0.0629
H 3.0166 -1.2677 1.4973
H 1.5784 -1.4882 -2.5292
O -0.7792 1.2418 -2.4250
C 2.2786 -1.0503 0.7355
C -1.8385 -0.3206 1.5468
C 1.4808 -1.1719 -1.4979
H -0.5572 -0.7403 -3.0056
H 0.1020 1.5215 -2.6819
H -2.7249 0.1840 1.9308
C -0.5400 1.8279 1.6746
C 0.2558 -0.0744 0.2469
H -2.1630 -1.1435 0.9088
C -0.7202 -0.1432 -2.1044
H -1.4258 2.3536 2.0306
C 2.4706 -1.4701 -0.5715
C 0.3498 -0.4694 -1.0990
H 0.0830 2.5378 1.1312
SMILES: CC(C)c1ncccc1CO

20
C8H10ClN
H 1.8635 -3.1824 1.5419
H -2.4161 2.2287 -0.1480
C 0.1796 -0.0133 0.1933
H -0.5784 -3.0650 1.0587
Cl 2.5299 1.3752 0.0663
H -2.5595 0.4704 -0.0022
H -1.1921 0.1518 -2.1478
C -0.6331 1.0506 -1.8864
N -0.5443 -1.1130 0.4288
C -1.9399 1.3301 0.2433
C -0.5510 1.1825 -0.3643
C 2.1909 -1.1507 0.9104
H -1.8918 1.4109 1.3285
C 1.4200 -2.2759 1.1579
H -1.1460 1.9116 -2.3141
H 0.0330 2.0718 -0.1277
H 0.3581 0.9837 -2.3345
C 0.0596 -2.2069 0.8925
C 1.5614 -0.0193 0.4158
H 3.2563 -1.1406 1.0876
SMILES: CC(C)c1ncccc1Cl